Computed interaction energies (gas phase, molecules kept rigid in the shapes that they have in contact, zero with the same shapes far apart, ±0.1 kcal/mol):

**O=CC/C=N/O and OC=O, O···H**

{"distance_angstrom": 1.49, "interaction_energy_kcal_per_mol": -3.6}
{"distance_angstrom": 1.69, "interaction_energy_kcal_per_mol": -8.3}
{"distance_angstrom": 1.89, "interaction_energy_kcal_per_mol": -9.3}
{"distance_angstrom": 2.09, "interaction_energy_kcal_per_mol": -8.7}
{"distance_angstrom": 2.29, "interaction_energy_kcal_per_mol": -7.6}
{"distance_angstrom": 2.59, "interaction_energy_kcal_per_mol": -5.8}
{"distance_angstrom": 2.89, "interaction_energy_kcal_per_mol": -4.3}
{"distance_angstrom": 3.39, "interaction_energy_kcal_per_mol": -2.5}
{"distance_angstrom": 3.89, "interaction_energy_kcal_per_mol": -1.5}
{"distance_angstrom": 4.89, "interaction_energy_kcal_per_mol": -0.6}
{"distance_angstrom": 5.89, "interaction_energy_kcal_per_mol": -0.3}
{"distance_angstrom": 7.89, "interaction_energy_kcal_per_mol": -0.1}

**C=C[C@@H](O)CCl and CSC (dimethyl sulfide), H···S**

{"distance_angstrom": 1.91, "interaction_energy_kcal_per_mol": -2.6}
{"distance_angstrom": 2.11, "interaction_energy_kcal_per_mol": -5.9}
{"distance_angstrom": 2.31, "interaction_energy_kcal_per_mol": -6.7}
{"distance_angstrom": 2.51, "interaction_energy_kcal_per_mol": -6.2}
{"distance_angstrom": 2.71, "interaction_energy_kcal_per_mol": -5.4}
{"distance_angstrom": 3.01, "interaction_energy_kcal_per_mol": -4.1}
{"distance_angstrom": 3.31, "interaction_energy_kcal_per_mol": -3.0}
{"distance_angstrom": 3.81, "interaction_energy_kcal_per_mol": -1.7}
{"distance_angstrom": 4.31, "interaction_energy_kcal_per_mol": -1.0}
{"distance_angstrom": 5.31, "interaction_energy_kcal_per_mol": -0.4}
{"distance_angstrom": 6.31, "interaction_energy_kcal_per_mol": -0.2}
{"distance_angstrom": 8.31, "interaction_energy_kcal_per_mol": -0.1}

**[Cl-] (chloride) and C1CO1 (ethylene oxide), Cl···C**

{"distance_angstrom": 3.13, "interaction_energy_kcal_per_mol": -6.7}
{"distance_angstrom": 3.33, "interaction_energy_kcal_per_mol": -8.5}
{"distance_angstrom": 3.53, "interaction_energy_kcal_per_mol": -8.9}
{"distance_angstrom": 3.73, "interaction_energy_kcal_per_mol": -8.7}
{"distance_angstrom": 3.93, "interaction_energy_kcal_per_mol": -8.1}
{"distance_angstrom": 4.23, "interaction_energy_kcal_per_mol": -7.0}
{"distance_angstrom": 4.53, "interaction_energy_kcal_per_mol": -6.0}
{"distance_angstrom": 5.03, "interaction_energy_kcal_per_mol": -4.6}
{"distance_angstrom": 5.53, "interaction_energy_kcal_per_mol": -3.5}
{"distance_angstrom": 6.53, "interaction_energy_kcal_per_mol": -2.3}
{"distance_angstrom": 7.53, "interaction_energy_kcal_per_mol": -1.5}
{"distance_angstrom": 9.53, "interaction_energy_kcal_per_mol": -0.9}

**C/C=C/[SiH3] and COC (dimethyl ether), Si···O**

{"distance_angstrom": 2.65, "interaction_energy_kcal_per_mol": -1.9}
{"distance_angstrom": 2.85, "interaction_energy_kcal_per_mol": -3.6}
{"distance_angstrom": 3.05, "interaction_energy_kcal_per_mol": -3.9}
{"distance_angstrom": 3.25, "interaction_energy_kcal_per_mol": -3.7}
{"distance_angstrom": 3.45, "interaction_energy_kcal_per_mol": -3.3}
{"distance_angstrom": 3.75, "interaction_energy_kcal_per_mol": -2.5}
{"distance_angstrom": 4.05, "interaction_energy_kcal_per_mol": -1.9}
{"distance_angstrom": 4.55, "interaction_energy_kcal_per_mol": -1.1}
{"distance_angstrom": 5.05, "interaction_energy_kcal_per_mol": -0.7}
{"distance_angstrom": 6.05, "interaction_energy_kcal_per_mol": -0.3}
{"distance_angstrom": 7.05, "interaction_energy_kcal_per_mol": -0.1}
{"distance_angstrom": 9.05, "interaction_energy_kcal_per_mol": 0.0}

**COC (dimethyl ether) and Oc1ccccn1 (2-hydroxypyridine), O···H**

{"distance_angstrom": 1.34, "interaction_energy_kcal_per_mol": -1.6}
{"distance_angstrom": 1.54, "interaction_energy_kcal_per_mol": -8.2}
{"distance_angstrom": 1.74, "interaction_energy_kcal_per_mol": -9.6}
{"distance_angstrom": 1.94, "interaction_energy_kcal_per_mol": -8.9}
{"distance_angstrom": 2.14, "interaction_energy_kcal_per_mol": -7.5}
{"distance_angstrom": 2.44, "interaction_energy_kcal_per_mol": -5.4}
{"distance_angstrom": 2.74, "interaction_energy_kcal_per_mol": -3.8}
{"distance_angstrom": 3.24, "interaction_energy_kcal_per_mol": -2.1}
{"distance_angstrom": 3.74, "interaction_energy_kcal_per_mol": -1.1}
{"distance_angstrom": 4.74, "interaction_energy_kcal_per_mol": -0.4}
{"distance_angstrom": 5.74, "interaction_energy_kcal_per_mol": -0.2}
{"distance_angstrom": 7.74, "interaction_energy_kcal_per_mol": 0.0}

**C#CCCCO and c1ccoc1 (furan), C···C**

{"distance_angstrom": 3.13, "interaction_energy_kcal_per_mol": -1.4}
{"distance_angstrom": 3.33, "interaction_energy_kcal_per_mol": -3.2}
{"distance_angstrom": 3.53, "interaction_energy_kcal_per_mol": -3.6}
{"distance_angstrom": 3.73, "interaction_energy_kcal_per_mol": -3.4}
{"distance_angstrom": 3.93, "interaction_energy_kcal_per_mol": -2.9}
{"distance_angstrom": 4.23, "interaction_energy_kcal_per_mol": -2.2}
{"distance_angstrom": 4.53, "interaction_energy_kcal_per_mol": -1.6}
{"distance_angstrom": 5.03, "interaction_energy_kcal_per_mol": -1.0}
{"distance_angstrom": 5.53, "interaction_energy_kcal_per_mol": -0.6}
{"distance_angstrom": 6.53, "interaction_energy_kcal_per_mol": -0.2}
{"distance_angstrom": 7.53, "interaction_energy_kcal_per_mol": -0.1}
{"distance_angstrom": 9.53, "interaction_energy_kcal_per_mol": 0.0}